**Isomers, computed (isolated molecules, 298.15 K)**

C4H8N2O2S (±0.4 kcal/mol):

isomer	relative enthalpy (kcal/mol)
C[S@@](=O)C[C@](N)(O)C#N	9.5
CN(C)CC(=S)[N+](=O)[O-]	78.3
CN(/C=C/S)C[N+](=O)[O-]	67.7
C[S@@](=O)[C@](N)(O)CC#N	3.6
CC(=O)NC/C(S)=N/O	8.1
CS/C(CC(N)=O)=N/O	7.3
CS(=O)(=O)C[C@@H](N)C#N	1.2
CSC/C=C\N[N+](=O)[O-]	72.9
CN(C)C(=S)C[N+](=O)[O-]	57.7
C[S@@](=O)[C@@](N)(C#N)CO	14.2
C[C@@](N)(C#N)S(C)(=O)=O	0.0
C[S@@](=O)[C@@](O)(C#N)CN	12.5

C5H10F3NO (±0.5 kcal/mol):

isomer	relative enthalpy (kcal/mol)
NCCCCOC(F)(F)F	10.6
CC[C@@](N)(O)CC(F)(F)F	0.0
COC[C@@H](N)CC(F)(F)F	17.6
NC[C@@H](CO)CC(F)(F)F	9.2
C[C@@H](CN)COC(F)(F)F	9.0
N[C@@H](CCO)CC(F)(F)F	8.1
NCC[C@@H](O)CC(F)(F)F	6.3
CN(C)COCC(F)(F)F	28.9

C10H15F3N2O2S (±0.3 kcal/mol):

isomer	relative enthalpy (kcal/mol)
COC(=O)[C@@]12CCNC[C@@H](C(F)(F)F)[C@@H]1NCS2	2.0
COC(=O)[C@@]12CCNC[C@H](C(F)(F)F)[C@@H]1NCS2	4.0
COC(=O)[C@@]12CCNC[C@@H](C(F)(F)F)[C@H]1NCS2	5.8
COC(=O)[C@@]12CCNC[C@H](C(F)(F)F)[C@H]1NCS2	0.0

C10H12O3 (±0.6 kcal/mol):

isomer	relative enthalpy (kcal/mol)
O=C(Oc1ccco1)C1CCCC1	3.2
O=Cc1cc(CO)ccc1CCO	0.0

C12H21NO2S2 (±0.3 kcal/mol):

isomer	relative enthalpy (kcal/mol)
CCN(CC=O)[C@@H]1CS[C@H](S)C[C@@H](C(C)=O)C1	0.2
CCN(CC=O)[C@@H]1CS[C@@H](S)C[C@H](C(C)=O)C1	0.0
CCN(CC=O)[C@@H]1CS[C@H](S)C[C@H](C(C)=O)C1	3.4
CCN(CC=O)[C@@H]1CS[C@@H](S)C[C@@H](C(C)=O)C1	2.7

C16H22N2O4S (±0.3 kcal/mol):

isomer	relative enthalpy (kcal/mol)
O=S(=O)(N[C@@H]1CO[C@]23OCC[C@H]2NCC[C@@H]3C1)c1ccccc1	4.5
O=S(=O)(N[C@@H]1CO[C@]23OCC[C@@H]2NCC[C@@H]3C1)c1ccccc1	4.8
O=S(=O)(N[C@@H]1CO[C@@]23OCC[C@@H]2NCC[C@@H]3C1)c1ccccc1	0.0
O=S(=O)(N[C@@H]1CO[C@@]23OCC[C@@H]2NCC[C@H]3C1)c1ccccc1	3.7

C7H7ClOS (±0.5 kcal/mol):

isomer	relative enthalpy (kcal/mol)
Sc1ccc(OCCl)cc1	8.1
ClC[C@@H]1O[C@@H]1c1cccs1	29.5
O=C(CCl)Cc1cccs1	6.0
SCOc1cccc(Cl)c1	8.7
Sc1cccc(OCCl)c1	7.5
O[C@@H](S)c1ccc(Cl)cc1	0.0
S=C(CCCl)c1ccco1	20.9
CC(=O)Cc1ccc(Cl)s1	6.2

C6H13NO2S (±0.2 kcal/mol):

isomer	relative enthalpy (kcal/mol)
COC/N=C(\CSC)OC	0.0
COC/N=C(/CSC)OC	2.5